# Bond strengths of NCNC(=O)NCO (calculated, isolated molecules, 298.15 K, ±1.9 kJ/mol)

bond  radicals formed                          bond dissociation enthalpy (kJ/mol)
C-N   amino radical, [NH2] + [CH2]NC(=O)NCO    348.7
C-N   [CH2]N + [NH]C(=O)NCO                    370.9
C-N   [NH]CN + O=[C]NCO                        405.1
C-N   NCN[C]=O + [NH]CO                        402.9
C-N   [NH]C(=O)NCN + [CH2]O                    392.3
C-O   [CH2]NC(=O)NCN + hydroxyl radical, [OH]  394.4
N-H   [NH]CNC(=O)NCO + hydrogen atom, [H]      428.5
C-H   N[CH]NC(=O)NCO + hydrogen atom, [H]      388.0
N-H   NC[N]C(=O)NCO + hydrogen atom, [H]       434.9
N-H   NCNC(=O)[N]CO + hydrogen atom, [H]       437.2
C-H   NCNC(=O)N[CH]O + hydrogen atom, [H]      394.8
O-H   NCNC(=O)NC[O] + hydrogen atom, [H]       452.3